## Reaction thermochemistry (calculated, isolated molecules, 298.15 K, machine-learned potential, ±3 kJ/mol)

reaction	type	ΔH (kJ/mol)	Gibbs energy of reaction (kJ/mol)	log10 K
SC1CCN(Cl)C1 + ClCl (chlorine) = SC1CN(Cl)CC1Cl + Cl (hydrogen chloride)	chlorination of a saturated carbon	-119.2	-114.7	20.1
SC1CCN(Cl)C1 + ClCl (chlorine) = SC1CCN(Cl)C1Cl + Cl (hydrogen chloride)	chlorination of a saturated carbon	-138.3	-134.5	23.6
SC1CCN(S)C1 + ClCl (chlorine) = SC1CN(S)CC1Cl + Cl (hydrogen chloride)	chlorination of a saturated carbon	-121.0	-118.3	20.7
SC1CCN(S)C1 + ClCl (chlorine) = SN1CCC(S)(Cl)C1 + Cl (hydrogen chloride)	chlorination of a saturated carbon	-117.6	-114.2	20.0
SC1CCN(c2ccccc2)C1 + ClCl (chlorine) = SC1CCN(c2ccccc2Cl)C1 + Cl (hydrogen chloride)	chlorination of the aromatic ring	-108.6	-104.5	18.3
SC1CCN(c2ccccc2)C1 + ClCl (chlorine) = SC1CN(c2ccccc2)CC1Cl + Cl (hydrogen chloride)	chlorination of a saturated carbon	-127.2	-123.6	21.7
SC1CCN(c2ccccc2)C1 + O[N+](=O)[O-] (nitric acid) = O=[N+]([O-])c1ccccc1N1CCC(S)C1 + O (water)	nitration of the aromatic ring with nitric acid	-109.4	-100.9	17.7
SC1CCN(c2ccccc2)C1 + ClCl (chlorine) = SC1CCN(c2cccc(Cl)c2)C1 + Cl (hydrogen chloride)	chlorination of the aromatic ring	-125.1	-124.7	21.8
SC1CCN(c2ccccc2)C1 + O[N+](=O)[O-] (nitric acid) = O=[N+]([O-])c1cccc(N2CCC(S)C2)c1 + O (water)	nitration of the aromatic ring with nitric acid	-132.4	-126.4	22.1
SC1CCN(c2ccccc2)C1 + ClCl (chlorine) = SC1CCN(c2ccccc2)C1Cl + Cl (hydrogen chloride)	chlorination of a saturated carbon	-149.6	-147.1	25.8